Reaction energies (calculated, isolated molecules, 298.15 K, from a machine-learned potential, ±0.8 kcal/mol)

reaction: reaction enthalpy (kcal/mol); Gibbs energy of reaction (kcal/mol)
Cc1cccc2cc([N+](=O)[O-])c(Cl)cc12 + O → Cc1cccc2ccc(Cl)cc12 + O[N+](=O)[O-]: 23.4; 22.1
Cc1cccc2c([N+](=O)[O-])cc(Cl)cc12 + O → Cc1cccc2ccc(Cl)cc12 + O[N+](=O)[O-]: 25.3; 23.9
Cc1c(Cl)ccc2ccc(N(C)C)cc12 + Cl → Cc1cccc2ccc(N(C)C)cc12 + ClCl: 29.3; 29.0
Cc1cc([N+](=O)[O-])cc2ccc(N(C)C)cc12 + O → Cc1cccc2ccc(N(C)C)cc12 + O[N+](=O)[O-]: 32.4; 31.3
Cc1cccc2ccc(N)c(Cl)c12 + Cl → Cc1cccc2ccc(N)cc12 + ClCl: 24.5; 23.7
Cc1cccc2cc([N+](=O)[O-])c(N)cc12 + O → Cc1cccc2ccc(N)cc12 + O[N+](=O)[O-]: 30.8; 29.1
Cc1cccc2cc([N+](=O)[O-])c(S(C)(=O)=O)cc12 + O → Cc1cccc2ccc(S(C)(=O)=O)cc12 + O[N+](=O)[O-]: 23.5; 21.8
CS(=O)(=O)c1ccc2cccc(CCl)c2c1 + Cl → Cc1cccc2ccc(S(C)(=O)=O)cc12 + ClCl: 26.7; 26.0